# Conformers of C=C[C@@H]1C[C@@H]2S[C@@H](C(=O)N[C@]34CCCCO[C@@H]3CS4)SC[C@H]2N1 (calculated, gas phase, atoms numbered as in the SMILES, hydrogens last, ±0.004 eV)

conformer: shape | relative energy (eV)
1: C1-C2-C3-C4 -112°; S6-C7-C8-O9 5°; C7-C8-N10-C11 -167°; C8-N10-C11-C12 -74°; C4 on C5 equatorial; C8 on C7 axial; N23 on C22 equatorial | 0.000
2: C1-C2-C3-C4 124°; S6-C7-C8-O9 61°; C7-C8-N10-C11 -3°; C8-N10-C11-C12 -68°; C4 on C5 equatorial; C8 on C7 axial; N23 on C22 equatorial; hydrogen bond N10-H···O16 2.17 Å | 0.094
3: C1-C2-C3-C4 3°; S6-C7-C8-O9 112°; C7-C8-N10-C11 178°; C8-N10-C11-C12 -61°; C4 on C5 equatorial; C8 on C7 axial; N23 on C22 equatorial | 0.167
4: C1-C2-C3-C4 -125°; S6-C7-C8-O9 -130°; C7-C8-N10-C11 -179°; C8-N10-C11-C12 -65° | 0.170
5: C1-C2-C3-C4 -21°; S6-C7-C8-O9 140°; C7-C8-N10-C11 169°; C8-N10-C11-C12 50°; C4 on C5 equatorial; C8 on C7 axial; N23 on C22 equatorial | 0.206